Conformers, computed (gas phase, atoms numbered as in the SMILES, hydrogens last, from a machine-learned potential, ±0.1 kcal/mol):

CC(=O)[C@@]12NCC[C@H]1CON2

| conformer | shape | relative energy (kcal/mol) |
| --- | --- | --- |
| 1 | C1-C2-C4-N5 88° | 0.00 |
| 2 | C1-C2-C4-N5 56° | 3.48 |
| 3 | C1-C2-C4-N5 -180° | 4.05 |
| 4 | C1-C2-C4-N5 83° | 4.36 |

CC(=O)[C@@]12NCCCC[C@@H]1CN[C@@H]1[C@H](C=O)CSCCC[C@@H]12

| conformer | shape | relative energy (kcal/mol) |
| --- | --- | --- |
| 1 | C1-C2-C4-N5 -172°; C13-C14-C15-O16 -139°; C2 on C4 equatorial; N5 on C4 axial; C9 on C10 equatorial; C14 on C13 axial; C21 on C22 equatorial | 0.00 |
| 2 | C1-C2-C4-N5 73°; C13-C14-C15-O16 25°; C2 on C4 axial; N5 on C4 equatorial; C9 on C10 axial; C14 on C13 equatorial; C21 on C22 axial | 0.37 |
| 3 | C1-C2-C4-N5 74°; C13-C14-C15-O16 -115°; C2 on C4 axial; N5 on C4 equatorial; C9 on C10 axial; C14 on C13 equatorial; C21 on C22 axial | 1.15 |
| 4 | C1-C2-C4-N5 7°; C13-C14-C15-O16 91°; C2 on C4 equatorial; N5 on C4 axial; C9 on C10 equatorial; C14 on C13 axial; C21 on C22 equatorial | 1.41 |
| 5 | C1-C2-C4-N5 -178°; C13-C14-C15-O16 25° | 3.61 |

CC(=O)[C@@]12NCCCC[C@@H]1CN[C@H]1[C@@H](C=O)CSCCC[C@@H]12

| conformer | shape | relative energy (kcal/mol) |
| --- | --- | --- |
| 1 | C1-C2-C4-N5 167°; C13-C14-C15-O16 -18°; C2 on C4 equatorial; N5 on C4 axial; C9 on C10 equatorial; C14 on C13 equatorial; C21 on C22 equatorial; hydrogen bond N5-H···O3 1.98 Å | 0.00 |
| 2 | C1-C2-C4-N5 -165°; C13-C14-C15-O16 121°; C2 on C4 equatorial; N5 on C4 axial; C9 on C10 equatorial; C14 on C13 equatorial; C21 on C22 equatorial | 0.30 |
| 3 | C1-C2-C4-N5 8°; C13-C14-C15-O16 135°; C2 on C4 equatorial; N5 on C4 axial; C9 on C10 equatorial; C14 on C13 equatorial; C21 on C22 equatorial | 1.36 |

CC(=O)[C@@]12NCCCC[C@H]1CN[C@@H]1[C@H]2CCCSC[C@@H]1C=O

| conformer | shape | relative energy (kcal/mol) |
| --- | --- | --- |
| 1 | C1-C2-C4-N5 42°; C19-C20-C21-O22 -136°; hydrogen bond N12-H···O22 2.27 Å | 0.00 |
| 2 | C1-C2-C4-N5 44°; C19-C20-C21-O22 0° | 1.33 |
| 3 | C1-C2-C4-N5 -157°; C19-C20-C21-O22 -20° | 3.82 |
| 4 | C1-C2-C4-N5 15°; C19-C20-C21-O22 14°; hydrogen bond N12-H···O3 2.27 Å | 4.95 |
| 5 | C1-C2-C4-N5 37°; C19-C20-C21-O22 -24°; C2 on C4 axial; N5 on C4 equatorial; C9 on C10 equatorial; C20 on C13 axial; C15 on C14 equatorial | 5.99 |